Relaxed molecules, computed positions (Å). Atoms in no particular order

atom x y z
H1 1.481 -0.456 -0.860
H2 0.110 -2.216 -1.838
F3 -2.881 -3.630 -0.004
C4 0.790 1.898 0.550
C5 -0.071 -1.848 -0.842
H6 1.078 0.825 2.385
C7 -0.662 2.243 0.668
F8 -2.630 -2.331 -1.705
O9 -1.085 -2.447 -0.108
C10 -1.995 -3.116 -0.832
C11 1.247 0.692 1.318
H12 2.698 2.312 -0.247
C13 0.677 -0.899 -0.288
C14 1.657 2.600 -0.181
O15 0.487 -0.474 0.982
H16 1.350 3.486 -0.722
H17 -0.927 2.434 1.708
H18 2.309 0.502 1.148
H19 -0.906 3.122 0.076
F20 -1.449 -4.111 -1.540
H21 -1.279 1.409 0.331

SMILES: C=C(C)CO/C=C\OC(F)(F)F


atom x y z
C1 -1.188 -2.418 -0.046
H2 3.144 1.608 0.798
H3 -0.664 4.364 -0.883
H4 -1.028 -0.648 1.205
C5 -2.341 -2.971 0.660
C6 -0.397 -1.463 0.840
H7 3.028 0.570 -0.644
C8 -3.285 -3.411 1.266
H9 -0.022 -1.959 1.737
O10 1.698 0.008 2.125
C11 1.541 2.045 -0.515
H12 -1.025 3.148 -2.109
C13 1.657 0.098 0.922
C14 -0.223 3.704 -1.627
H15 -4.119 -3.804 1.792
C16 2.460 1.102 0.120
H17 0.265 4.317 -2.382
C18 0.733 2.791 -1.010
H19 -0.541 -3.227 -0.384
H20 -1.520 -1.896 -0.943
O21 1.059 -1.104 -1.035
C22 0.768 -0.857 0.113

SMILES: C#CCCC(=O)C(=O)CC#CC


atom x y z
C1 -0.608 0.307 1.017
H2 2.315 -2.706 -1.995
C3 2.860 -1.767 -1.959
O4 -1.330 -0.916 1.056
H5 3.600 -1.729 -2.755
O6 2.449 0.793 -2.065
C7 -0.743 -1.975 1.668
H8 3.329 -1.616 -0.990
H9 -1.748 3.574 0.938
H10 -0.117 0.458 1.985
O11 1.089 -0.698 -3.519
H12 -0.320 2.990 0.098
H13 1.216 -1.266 2.112
S14 1.741 -0.438 -2.269
H15 1.131 1.147 -0.070
C16 0.546 -0.614 -1.002
H17 -2.341 1.305 1.657
H18 -2.860 0.299 -0.568
H19 0.784 -2.987 2.637
H20 -3.196 2.031 -0.531
C21 -0.984 2.797 0.940
C22 -1.640 1.425 0.828
H23 -1.748 1.435 -1.337
C24 0.439 0.312 -0.055
C25 -2.405 1.284 -0.481
H26 -0.102 -1.477 -1.078
H27 -0.409 2.896 1.861
H28 -1.436 -2.803 1.715
C29 0.492 -2.064 2.162

SMILES: C=CO[C@@H](/C=C/S(C)(=O)=O)C(C)C


atom x y z
N1 0.100 3.465 2.169
H2 0.908 -2.986 -1.101
H3 2.101 -2.419 -2.305
C4 0.129 -0.523 -0.637
O5 1.240 -0.942 -1.241
C6 -0.468 1.085 1.219
H7 -0.044 1.582 -0.810
O8 -0.893 -1.161 -0.589
C9 0.317 0.864 -0.071
Cl10 0.223 -0.109 2.463
C11 -0.150 2.411 1.768
H12 1.374 1.047 0.103
N13 -1.858 0.967 1.021
H14 -2.079 0.072 0.601
H15 0.349 -2.231 -2.606
H16 -2.379 1.112 1.873
C17 1.134 -2.236 -1.854

SMILES: COC(=O)C[C@@](N)(Cl)C#N


atom x y z
H1 -1.948 -1.341 -4.349
H2 2.876 -0.229 5.213
C3 -1.532 1.100 -0.755
H4 -3.012 1.691 -2.096
S5 3.216 -1.219 3.043
O6 -2.055 -1.795 -2.395
C7 -2.083 1.145 -1.983
H8 1.925 -0.812 0.495
H9 4.537 -0.780 4.946
C10 -2.302 -0.868 -3.435
H11 1.293 0.233 3.313
C12 3.693 -0.264 4.495
H13 0.226 -0.133 -1.154
H14 -0.503 0.253 -3.138
C15 -1.572 0.453 -3.209
C16 0.165 0.397 0.875
H17 -0.382 0.924 1.651
H18 3.992 0.742 4.216
C19 1.373 -0.285 1.266
H20 -2.037 1.629 0.047
H21 -1.730 1.091 -4.081
H22 -2.273 -1.362 -1.564
C23 1.828 -0.299 2.532
H24 -3.376 -0.683 -3.544
C25 -0.313 0.411 -0.387

SMILES: CS/C=C/C=C/C=C\CCO


atom x y z
C1 0.187 -0.354 -0.418
O2 0.682 -1.364 -1.267
H3 -0.044 3.113 -0.716
C4 0.355 1.022 -1.052
H5 1.585 -1.114 -1.491
H6 1.151 -2.366 1.003
C7 -1.239 -0.674 -0.198
H8 -3.436 -1.091 0.161
H9 -0.137 0.990 -2.024
H10 -0.204 -1.666 1.916
O11 0.900 -0.315 0.790
H12 1.427 1.152 -1.220
C13 0.817 -1.499 1.570
C14 -2.407 -0.890 -0.005
H15 1.470 -1.343 2.423
C16 -0.185 2.162 -0.205
H17 -1.249 2.032 -0.018
H18 0.328 2.205 0.752

SMILES: C#C[C@@](O)(CC)OC


atom x y z
H1 1.359 0.533 -0.621
C2 0.660 0.016 0.037
H3 -2.351 -0.968 -0.336
H4 0.045 -2.131 -1.424
H5 -1.923 2.766 -1.181
C6 -1.348 2.071 -0.576
H7 -0.425 2.557 -0.257
H8 0.860 1.737 1.499
O9 -1.083 0.951 -1.403
H10 -0.309 0.473 1.938
C11 -0.638 -0.202 -0.733
C12 1.329 -1.217 0.691
H13 1.657 -0.743 2.876
H14 0.571 -1.941 0.988
H15 0.282 -0.797 -2.591
O16 -1.591 -0.670 0.179
H17 2.119 -1.720 0.137
C18 -0.370 -1.219 -1.835
H19 -1.930 1.786 0.300
Br20 -2.004 -1.742 -2.748
C21 0.636 0.676 1.440
H22 2.726 0.100 1.741
C23 1.731 -0.318 1.878

SMILES: CO[C@@](O)(CBr)C1CCC1


atom x y z
H1 0.234 0.397 -3.633
C2 -0.076 -0.327 0.623
C3 0.540 1.635 3.886
C4 -0.383 -0.392 -3.214
Cl5 -0.392 3.156 4.139
C6 -0.919 -0.159 -1.836
H7 0.559 1.147 4.857
C8 0.186 0.021 -0.822
H9 -1.055 -0.736 0.839
C10 0.837 -1.184 -0.227
H11 1.894 -1.147 -0.006
H12 0.468 -2.151 -0.535
H13 -1.557 0.729 -1.831
H14 -1.542 -1.006 -1.542
C15 -0.092 0.792 2.841
C16 0.506 0.509 1.682
H17 -1.082 0.406 3.054
H18 -1.210 -2.301 -3.538
H19 1.547 1.930 3.607
H20 -0.183 -1.622 -4.917
H21 0.826 0.880 -0.983
C22 -0.601 -1.496 -3.928
H23 1.494 0.919 1.484

SMILES: C=CC[C@@H]1C[C@H]1/C=C/CCl